Computed reaction enthalpies from bond strengths (gas phase, 298.15 K, bond dissociation enthalpies in kcal/mol, from a machine-learned potential, ±0.5 kcal/mol)

CC(=S)OCN(C)C + F -> CC(F)=S + CN(C)CO
Broken: C-O in CC(=S)OCN(C)C 95.4, F-H in F 136.3
Formed: C-F in CC(F)=S 112.8, O-H in CN(C)CO 104.8
ΔH = 231.7 - 217.6 = 14.1 kcal/mol